**Geometry, calculated (isolated molecules, Å, at the energy minimum)**

20
C6H8N2O4
H -3.7413 3.4452 -1.0713
C 2.2449 -0.0930 -0.1529
H 0.2609 -3.3324 1.2463
C 1.4097 -1.0568 -0.9265
H 1.6464 -1.1693 -1.9731
H -2.1537 1.3124 1.7338
H 2.3460 -0.2764 0.9068
C 0.9036 -2.3645 -0.3869
O -2.9609 2.9005 -0.9474
H 0.5226 -1.6450 1.5062
H 3.0990 0.3497 -0.6399
N -3.1139 2.4700 0.3685
O -1.1297 1.3892 -0.0989
N 0.6752 -2.4676 0.9466
H 0.8039 0.9971 -1.4610
O 0.7846 -3.3056 -1.1500
O -0.1627 0.1897 1.5517
C 0.8817 0.3482 -0.6039
C -0.1530 0.5922 0.4159
C -2.1633 1.7164 0.7362

Structure: NC(=O)[C@@H]1C[C@@H]1C(=O)O/C=N\O

20
C6H8N2O4
H 0.6473 -2.3327 -0.8863
H -3.6911 -1.7972 2.1371
C 0.2866 -0.5944 0.4245
H -1.5320 -1.1861 -0.6821
N -3.1192 -1.6190 1.3325
C 0.3308 -2.0620 0.1085
O 0.3891 0.1619 -1.8345
H 0.6178 -2.7053 0.9252
N 2.3021 3.3574 -0.6388
H 0.5209 -0.2877 1.4308
H 1.4478 2.1694 -2.1378
C -1.7716 -1.6466 1.4807
O 1.2854 1.4236 -0.1802
H 3.1030 4.9204 -1.2420
H -3.5508 -1.4441 0.4467
O -1.2290 -1.8666 2.5471
C 1.6832 2.3530 -1.0990
C -0.9943 -1.3865 0.2333
C 0.6329 0.3294 -0.6698
O 2.6411 4.2131 -1.6958

Structure: NC(=O)[C@@H]1C[C@H]1C(=O)O/C=N/O

20
C6H8N2O4
C -0.5285 0.1643 -0.3480
N 2.2515 3.0386 2.0088
H -0.8119 -1.8685 0.4707
H -0.0582 0.5975 -1.2156
O 0.8720 1.6025 0.8410
O 2.5578 3.4795 0.7216
O -0.4298 0.1822 2.0348
H -2.5715 -0.1337 0.4333
N -0.2130 -3.2549 -1.6458
C 1.3992 2.0997 1.9988
C -1.9714 -0.2387 -0.4567
H -0.0845 -3.7036 -0.7605
C -0.9222 -1.2995 -0.4410
O -0.7009 -1.3763 -2.8045
H 0.0470 -3.7361 -2.4867
H 3.1969 4.1735 0.8969
H 1.0705 1.6666 2.9283
C -0.0602 0.6109 0.9754
C -0.6046 -1.9597 -1.7415
H -2.4384 -0.0444 -1.4093

Structure: NC(=O)[C@@H]1C[C@H]1C(=O)O/C=N\O

17
C5H8FNO2
H 0.0072 -0.4074 -1.3790
C -1.7164 0.3763 -0.2316
H -2.7517 1.8855 -1.1077
H 2.0289 1.2439 1.2250
N -2.0134 1.2216 -1.2551
H 3.4580 0.3926 0.5157
F 2.1123 1.1415 -0.7616
C -0.4070 -1.7510 0.3457
H -1.2648 -2.0037 0.9491
C -0.5001 -0.4529 -0.4277
H 0.1187 -2.5590 -0.1378
H 0.1082 -0.0618 1.6743
C 0.3997 -0.5958 0.7778
H -1.3489 1.3933 -1.9850
C 2.3859 0.5513 0.4611
O 1.7804 -0.6775 0.5598
O -2.3971 0.3030 0.7767

Structure: NC(=O)[C@@H]1C[C@H]1OCF

29
C10H15NO3
H -3.0156 -0.7219 0.9560
O 1.4601 -2.2588 -0.1971
H 1.0102 1.6921 -2.7048
H -1.8459 -2.6301 1.9349
C -2.4114 -1.3512 0.2964
H -3.0911 -2.0725 -0.1567
H 2.6766 2.1153 -3.0234
C 1.1967 0.8965 0.9776
H 0.4986 -1.7468 2.1903
H 1.3618 -0.6099 -1.3336
C 2.1469 2.1157 -1.0615
N 1.9248 1.9469 -2.3818
C 1.0901 -1.1264 -0.3960
H -0.7229 -0.5037 2.4634
C -1.7982 -0.4596 -0.7925
C -1.3551 -2.0897 1.1248
H -1.3785 1.0055 0.6850
C 0.9337 1.9034 -0.1688
H -1.2788 -1.0650 -1.5401
H 0.6780 2.8847 0.2378
H -2.5715 0.1118 -1.3056
H 0.8633 1.3057 1.9301
C -0.8290 0.4571 -0.0949
C 0.3016 -0.2971 0.6013
H 2.2563 0.6635 1.0606
H -0.8645 -2.8372 0.5008
O -0.1725 1.4003 -0.9304
C -0.2817 -1.1597 1.7077
O 3.2179 2.4308 -0.5792

Structure: NC(=O)[C@@H]1C[C@@]2(C=O)CCCC[C@@H]2O1

43
C13H20BF2NO6
H 0.3804 -2.2266 1.5812
H 3.6990 0.4239 3.2353
F 4.1302 -0.7801 -1.3987
C -3.1619 -1.0350 -0.9411
H -2.9047 -1.7294 -1.7393
C -0.5017 0.2289 -0.3582
O -0.5662 -0.6784 -2.7843
H -1.5925 1.0823 1.3368
H 3.7853 -0.5701 0.5416
H 0.3737 0.7039 2.2244
H -0.6761 -0.4864 -3.7161
H 1.7392 -1.4094 -0.6362
H -0.7001 1.8035 -3.3472
C 3.4331 -0.1680 -0.4026
H -3.6534 1.1401 0.2318
H 1.3828 2.3383 -0.8448
O 2.5488 -1.6159 2.3771
F 3.7732 1.1576 -0.4516
H -0.5252 -2.0387 -1.5315
C 2.1215 -0.4749 2.3257
H 1.8316 -0.0367 -1.7258
C -1.4577 1.2765 0.2723
H -2.9605 2.2096 -0.9919
H 2.4747 1.5178 2.6495
C 0.8121 -0.1091 1.6452
C -2.8179 1.2747 -0.4578
C -0.1636 -1.2852 1.5494
C -0.8879 -1.1808 0.1951
O -0.6248 1.7024 -2.3977
H -2.7815 -0.7580 1.1564
H -4.2390 -1.0959 -0.7637
C 1.9616 -0.3457 -0.6860
O -0.3752 -2.2474 -0.6031
B -0.6580 0.4084 -1.9383
C 1.3117 1.9023 0.1634
H -2.5860 -2.4044 0.5898
C 0.9613 0.4283 0.2004
N 2.7840 0.5816 2.8537
C -2.4004 -1.3608 0.3311
O -2.8532 0.2621 -1.4598
O 1.4747 2.5954 1.1432
H -0.8629 -1.2741 2.3849
H -1.0286 2.2735 0.1874

Structure: NC(=O)[C@@H]1C[C@@]2(O)CCOCC[C@@]2(B(O)O)[C@]1(C=O)CC(F)F